Reaction thermochemistry (computed, isolated molecules, 298.15 K, ±3 kJ/mol)

reaction	type	ΔH (kJ/mol)
CC(=O)C1CCCC1C(=O)O + methane, C → CC(=O)C1CCCC1C + formic acid, O=CO	exchange of groups with methane	41.7
OCn1cncn1 + chlorine, ClCl → OC(Cl)n1cncn1 + hydrogen chloride, Cl	chlorination of a saturated carbon	-123.4
C=Cc1ccc2c(Cc3ccccc3)c[nH]c2c1 + nitric acid, O[N+](=O)[O-] → C=Cc1cc([N+](=O)[O-])c2c(Cc3ccccc3)c[nH]c2c1 + water, O	nitration of the aromatic ring with nitric acid	-120.2
COC(=O)CC(=O)OC(=O)CN + water, O → methanol, CO + NCC(=O)OC(=O)CC(=O)O	hydrolysis of the C(=O)-O bond	19.7